# Cactus cut from silicon, H40Si28, heated, 1.5 ps at each temperature, calculated

temperature (K)  bonds left from before heating  pieces  outcome
300              100%                            1       holds its shape
700              100%                            1       holds its shape
1100             100%                            1       holds its shape
1600             100%                            1       holds its shape
2200             100%                            1       holds its shape